Distorted molecules, calculated positions (Å) and forces (kJ/mol/Å, ±0.9). Atoms in the order of the SMILES, hydrogens last

NC(=O)C=C=Cc1ccc(C(F)(F)F)cc1:

Energy above the relaxed shape: 57.2 kJ/mol

atom x y z Fx Fy Fz
N1 -2.049 -0.089 -3.496 -38.0 67.7 22.1
C2 -2.749 1.027 -3.063 158.4 -281.4 90.0
O3 -3.235 1.793 -3.810 -134.5 222.0 -205.4
C4 -2.873 1.195 -1.608 46.1 -67.8 183.6
C5 -2.356 0.350 -0.710 -188.5 293.8 -296.3
C6 -1.838 -0.455 0.117 328.9 -10.5 101.5
C7 -0.432 -0.386 0.601 17.0 50.7 69.3
C8 0.005 -1.321 1.555 231.6 64.8 -8.2
C9 1.342 -1.300 2.082 -147.6 264.6 -284.0
C10 2.194 -0.246 1.624 -159.0 -135.1 85.6
C11 3.539 -0.163 2.209 196.3 65.2 -47.0
F12 3.621 0.595 3.313 -24.6 31.2 -37.1
F13 4.023 -1.338 2.577 2.0 -59.8 -12.2
F14 4.443 0.355 1.289 -91.2 -30.9 98.5
C15 1.729 0.721 0.748 -44.8 -19.9 -5.4
C16 0.433 0.662 0.234 21.8 -30.2 21.5
H17 -1.649 -0.721 -2.827 3.0 -6.3 -25.7
H18 -1.978 -0.228 -4.495 6.2 -6.0 45.7
H19 -3.430 2.072 -1.284 14.9 -18.7 -9.6
H20 -2.341 -1.277 0.437 -162.6 -218.0 90.4
H21 -0.608 -2.119 1.849 -90.1 -83.3 31.5
H22 1.707 -2.055 2.686 48.0 -119.4 118.6
H23 2.400 1.510 0.484 11.2 34.9 -24.7
H24 0.100 1.435 -0.446 -4.7 -7.4 -2.7

C=CO[C@H](/C=C\C#CC)Oc1ccccc1:

Energy above the relaxed shape: 64.8 kJ/mol

atom x y z Fx Fy Fz
C1 1.543 -1.518 2.071 -1.5 0.2 -1.8
C2 2.167 -1.554 0.893 -0.8 0.5 0.0
O3 1.627 -1.463 -0.349 15.5 17.4 6.8
C4 0.241 -1.161 -0.441 -9.8 -160.0 -93.0
C5 -0.537 -2.504 -0.486 -345.7 683.8 747.6
C6 -1.575 -2.623 0.460 178.8 -72.7 -219.7
C7 -2.008 -1.681 1.438 35.1 -7.6 -39.6
C8 -2.383 -0.896 2.278 -1.8 3.7 3.6
C9 -2.834 0.061 3.283 1.1 -1.4 -1.6
O10 0.037 -0.578 -1.691 6.9 18.0 3.8
C11 0.436 0.725 -1.854 -2.0 1.0 -2.5
C12 1.158 1.451 -0.913 -1.5 -4.4 -0.7
C13 1.490 2.776 -1.191 2.3 4.8 2.0
C14 1.120 3.371 -2.388 -3.2 -3.3 -2.6
C15 0.402 2.628 -3.324 2.1 2.8 0.8
C16 0.060 1.311 -3.061 0.6 1.7 0.1
H17 0.472 -1.445 2.187 1.9 0.1 0.2
H18 2.147 -1.590 2.961 0.9 0.0 0.7
H19 3.239 -1.668 0.818 0.9 -0.5 0.4
H20 -0.038 -0.470 0.358 -20.3 -28.9 3.2
H21 -0.298 -3.171 -1.119 158.3 -452.7 -425.5
H22 -2.108 -3.565 0.423 -16.9 -0.5 17.5
H23 -3.628 0.688 2.883 0.3 -0.1 0.0
H24 -3.215 -0.455 4.162 -0.2 -0.3 0.5
H25 -2.013 0.707 3.592 -0.8 -0.8 -0.6
H26 1.483 1.004 0.014 0.7 0.0 0.9
H27 2.054 3.338 -0.460 -0.8 -0.5 -0.5
H28 1.387 4.396 -2.595 0.3 0.6 0.2
H29 0.106 3.076 -4.262 0.1 -0.3 0.5
H30 -0.500 0.720 -3.771 -0.2 -0.6 -0.6